**Computed conformers (isolated molecules, atoms numbered as in the SMILES, hydrogens last, machine-learned potential, ±0.004 eV)**

O=CC[C@@H](Br)Cc1ccc(F)cc1:

conformer,shape,relative energy (eV)
1,O1-C2-C3-C4 -3°; C2-C3-C4-Br5 172°; C3-C4-C6-C7 -44°; C4-C6-C7-C8 98°,0.000
2,O1-C2-C3-C4 -4°; C2-C3-C4-Br5 166°; C3-C4-C6-C7 169°; C4-C6-C7-C8 101°,0.001
3,O1-C2-C3-C4 -91°; C2-C3-C4-Br5 -59°; C3-C4-C6-C7 67°; C4-C6-C7-C8 -96°,0.025
4,O1-C2-C3-C4 16°; C2-C3-C4-Br5 74°; C3-C4-C6-C7 64°; C4-C6-C7-C8 69°,0.026
5,O1-C2-C3-C4 -14°; C2-C3-C4-Br5 -67°; C3-C4-C6-C7 55°; C4-C6-C7-C8 74°,0.047

CO[C@@]1(CNc2ncccn2)CC[C@H](F)SC1:

conformer,shape,relative energy (eV)
1,C1-O2-C3-C4 68°; O2-C3-C4-N5 48°; C3-C4-N5-C6 174°; C4-N5-C6-N7 169°; O2 on C3 axial; C4 on C3 equatorial; F15 on C14 axial,0.000
2,C1-O2-C3-C4 68°; O2-C3-C4-N5 -80°; C3-C4-N5-C6 -99°; C4-N5-C6-N7 -175°; O2 on C3 axial; C4 on C3 equatorial; F15 on C14 axial,0.072
3,C1-O2-C3-C4 -71°; O2-C3-C4-N5 -176°; C3-C4-N5-C6 103°; C4-N5-C6-N7 -9°; O2 on C3 axial; C4 on C3 equatorial; F15 on C14 axial,0.119
4,C1-O2-C3-C4 -168°; O2-C3-C4-N5 59°; C3-C4-N5-C6 107°; C4-N5-C6-N7 -174°; O2 on C3 equatorial; C4 on C3 axial; F15 on C14 equatorial,0.143
5,C1-O2-C3-C4 169°; O2-C3-C4-N5 56°; C3-C4-N5-C6 101°; C4-N5-C6-N7 8°,0.148

C#C[C@@H](C=C)C[C@H](C=C)CO:

conformer,shape,relative energy (eV)
1,C2-C3-C4-C5 4°; C2-C3-C6-C7 55°; C3-C6-C7-C8 180°; C6-C7-C8-C9 -12°; C6-C7-C10-O11 56°,0.000
2,C2-C3-C4-C5 1°; C2-C3-C6-C7 -77°; C3-C6-C7-C8 -179°; C6-C7-C8-C9 112°; C6-C7-C10-O11 56°,0.021
3,C2-C3-C4-C5 -121°; C2-C3-C6-C7 173°; C3-C6-C7-C8 -65°; C6-C7-C8-C9 119°; C6-C7-C10-O11 61°,0.050
4,C2-C3-C4-C5 128°; C2-C3-C6-C7 53°; C3-C6-C7-C8 179°; C6-C7-C8-C9 -10°; C6-C7-C10-O11 56°,0.051
5,C2-C3-C4-C5 -121°; C2-C3-C6-C7 173°; C3-C6-C7-C8 -63°; C6-C7-C8-C9 125°; C6-C7-C10-O11 62°,0.055

C[C@@H]1CCS[C@@]1(C[C@@H](c1ccc(Br)nc1)[C@@H](Br)CO)OC(F)(F)F:

conformer,shape,relative energy (eV)
1,S5-C6-C7-C8 160°; C6-C7-C8-C9 66°; C7-C8-C9-C10 -114°; C7-C8-C16-Br17 -45°; C8-C16-C18-O19 61°,0.000
2,S5-C6-C7-C8 -177°; C6-C7-C8-C9 146°; C7-C8-C9-C10 -138°; C7-C8-C16-Br17 167°; C8-C16-C18-O19 172°,0.021
3,S5-C6-C7-C8 59°; C6-C7-C8-C9 90°; C7-C8-C9-C10 -128°; C7-C8-C16-Br17 -48°; C8-C16-C18-O19 -60°,0.051
4,S5-C6-C7-C8 73°; C6-C7-C8-C9 164°; C7-C8-C9-C10 48°; C7-C8-C16-Br17 171°; C8-C16-C18-O19 173°,0.067
5,S5-C6-C7-C8 60°; C6-C7-C8-C9 79°; C7-C8-C9-C10 54°; C7-C8-C16-Br17 61°; C8-C16-C18-O19 -54°,0.083

C[C@@H]1CCS[C@@]1(C[C@H](c1ccc(Br)nc1)[C@@H](Br)CO)OC(F)(F)F:

conformer,shape,relative energy (eV)
1,S5-C6-C7-C8 -178°; C6-C7-C8-C9 -72°; C7-C8-C9-C10 120°; C7-C8-C16-Br17 179°; C8-C16-C18-O19 -55°,0.000
2,S5-C6-C7-C8 180°; C6-C7-C8-C9 -80°; C7-C8-C9-C10 -51°; C7-C8-C16-Br17 56°; C8-C16-C18-O19 172°,0.118
3,S5-C6-C7-C8 60°; C6-C7-C8-C9 -80°; C7-C8-C9-C10 132°; C7-C8-C16-Br17 57°; C8-C16-C18-O19 170°,0.119
4,S5-C6-C7-C8 78°; C6-C7-C8-C9 -59°; C7-C8-C9-C10 113°; C7-C8-C16-Br17 -172°; C8-C16-C18-O19 79°,0.130
5,S5-C6-C7-C8 -39°; C6-C7-C8-C9 -138°; C7-C8-C9-C10 142°; C7-C8-C16-Br17 63°; C8-C16-C18-O19 55°,0.171

COCc1ccc(N)o1:

conformer,shape,relative energy (eV)
1,C1-O2-C3-C4 -65°; O2-C3-C4-C5 112°; C6-C7-N8-H17 23°,0.000
2,C1-O2-C3-C4 63°; O2-C3-C4-C5 84°; C6-C7-N8-H17 -23°,0.025
3,C1-O2-C3-C4 -72°; O2-C3-C4-C5 -32°; C6-C7-N8-H17 -147°,0.068
4,C1-O2-C3-C4 -179°; O2-C3-C4-C5 3°; C6-C7-N8-H17 -142°,0.080

18
COCc1ccc(N)o1 conformer 1, 0.000 eV
C 2.1149 1.7188 -0.0884
O 2.1659 0.5632 -0.8959
C 0.9296 0.2917 -1.5302
C -0.1712 -0.0458 -0.5971
C -1.3147 0.5798 -0.2318
C -1.9738 -0.2644 0.7242
C -1.1591 -1.3423 0.8702
N -1.1826 -2.4536 1.6955
O -0.0664 -1.2401 0.0842
H 1.8241 2.5953 -0.6772
H 3.1138 1.8701 0.3092
H 1.4092 1.6033 0.7374
H 1.1285 -0.5414 -2.2022
H 0.6087 1.1537 -2.1260
H -1.6536 1.5312 -0.6037
H -2.9071 -0.0926 1.2287
H -2.1061 -2.6642 2.0355
H -0.7599 -3.2627 1.2677

18
COCc1ccc(N)o1 conformer 2, 0.025 eV
C -0.4595 -0.5285 2.4671
O -0.5421 0.8688 2.2926
C 0.3497 1.3454 1.2990
C 0.0910 0.8280 -0.0682
C -0.7447 1.1922 -1.0686
C -0.5673 0.2510 -2.1366
C 0.3809 -0.6176 -1.6974
N 1.0506 -1.6812 -2.2816
O 0.7976 -0.2968 -0.4544
H -0.8203 -1.0653 1.5867
H -1.0829 -0.7785 3.3205
H 0.5709 -0.8396 2.6677
H 1.3811 1.1033 1.5790
H 0.2325 2.4262 1.3003
H -1.4175 2.0315 -1.0457
H -1.0613 0.2317 -3.0909
H 0.5440 -2.0764 -3.0564
H 1.2973 -2.3944 -1.6129

18
COCc1ccc(N)o1 conformer 3, 0.068 eV
C -0.5660 1.0102 2.5805
O -1.1196 1.7134 1.4872
C -1.4864 0.8573 0.4305
C -0.3004 0.3155 -0.2962
C 0.9298 0.7980 -0.5767
C 1.6075 -0.2101 -1.3475
C 0.7215 -1.2300 -1.4704
N 0.7866 -2.5024 -2.0202
O -0.4401 -0.9445 -0.8366
H -0.3312 1.7469 3.3428
H -1.2864 0.2916 2.9823
H 0.3444 0.4787 2.2956
H -2.1110 1.4562 -0.2316
H -2.0884 0.0166 0.7943
H 1.3100 1.7565 -0.2707
H 2.6053 -0.1777 -1.7460
H -0.0959 -2.7940 -2.4122
H 1.5203 -2.5824 -2.7051

18
COCc1ccc(N)o1 conformer 4, 0.080 eV
C 2.2821 -1.9936 -1.6152
O 1.2302 -1.0762 -1.4257
C 0.9750 -0.8710 -0.0597
C -0.1619 0.0760 0.0561
C -0.9692 0.6870 -0.8347
C -1.8750 1.5065 -0.0705
C -1.5401 1.3096 1.2280
N -2.0757 1.7267 2.4397
O -0.5019 0.4434 1.3366
H 2.4332 -2.0944 -2.6855
H 3.2065 -1.6350 -1.1527
H 2.0341 -2.9714 -1.1916
H 1.8616 -0.4615 0.4425
H 0.7318 -1.8218 0.4329
H -0.9180 0.5751 -1.9022
H -2.6563 2.1457 -0.4402
H -1.3613 1.9429 3.1187
H -2.6953 2.5120 2.3233